Bond strengths (calculated, gas phase, 298.15 K, ±0.5 kcal/mol)

Cc1cc(C(N)=O)[nH]n1:

{"bond": "C-H", "radicals_formed": "[CH2]c1cc(C(N)=O)[nH]n1 + [H]", "bond_dissociation_enthalpy_kcal_per_mol": 92.3}
{"bond": "C-N", "radicals_formed": "Cc1cc([C]=O)[nH]n1 + [NH2]", "bond_dissociation_enthalpy_kcal_per_mol": 101.0}
{"bond": "N-H", "radicals_formed": "CC1=N[N]C(C(N)=O)=C1 + [H]", "bond_dissociation_enthalpy_kcal_per_mol": 104.4}
{"bond": "C-C", "radicals_formed": "Cc1c[c][nH]n1 + N[C]=O", "bond_dissociation_enthalpy_kcal_per_mol": 109.4}
{"bond": "C-C", "radicals_formed": "[CH3] + NC(=O)c1c[c]n[nH]1", "bond_dissociation_enthalpy_kcal_per_mol": 110.0}
{"bond": "N-H", "radicals_formed": "Cc1cc(C([NH])=O)[nH]n1 + [H]", "bond_dissociation_enthalpy_kcal_per_mol": 112.2}
{"bond": "C-H", "radicals_formed": "Cc1[c]c(C(N)=O)[nH]n1 + [H]", "bond_dissociation_enthalpy_kcal_per_mol": 119.6}

Cc1cc(O)[nH]n1:

{"bond": "O-H", "radicals_formed": "Cc1cc([O])[nH]n1 + [H]", "bond_dissociation_enthalpy_kcal_per_mol": 75.7}
{"bond": "C-H", "radicals_formed": "[CH2]c1cc(O)[nH]n1 + [H]", "bond_dissociation_enthalpy_kcal_per_mol": 91.8}
{"bond": "N-H", "radicals_formed": "CC1=N[N]C(O)=C1 + [H]", "bond_dissociation_enthalpy_kcal_per_mol": 93.1}
{"bond": "C-C", "radicals_formed": "[CH3] + Oc1c[c]n[nH]1", "bond_dissociation_enthalpy_kcal_per_mol": 108.9}
{"bond": "C-O", "radicals_formed": "Cc1c[c][nH]n1 + [OH]", "bond_dissociation_enthalpy_kcal_per_mol": 115.5}
{"bond": "C-H", "radicals_formed": "Cc1[c]c(O)[nH]n1 + [H]", "bond_dissociation_enthalpy_kcal_per_mol": 120.6}

Cc1cc([SiH3])n[nH]1:

{"bond": "C-H", "radicals_formed": "[CH2]c1cc([SiH3])n[nH]1 + [H]", "bond_dissociation_enthalpy_kcal_per_mol": 89.8}
{"bond": "Si-H", "radicals_formed": "Cc1cc([SiH2])n[nH]1 + [H]", "bond_dissociation_enthalpy_kcal_per_mol": 90.8}
{"bond": "C-Si", "radicals_formed": "Cc1c[c]n[nH]1 + [SiH3]", "bond_dissociation_enthalpy_kcal_per_mol": 103.3}
{"bond": "N-H", "radicals_formed": "CC1=CC([SiH3])=N[N]1 + [H]", "bond_dissociation_enthalpy_kcal_per_mol": 104.6}
{"bond": "C-C", "radicals_formed": "[CH3] + [SiH3]c1c[c][nH]n1", "bond_dissociation_enthalpy_kcal_per_mol": 111.2}
{"bond": "C-H", "radicals_formed": "Cc1[c]c([SiH3])n[nH]1 + [H]", "bond_dissociation_enthalpy_kcal_per_mol": 120.1}

Cc1ccc(-c2cc(C=O)[nH]n2)cc1:

{"bond": "C-H", "radicals_formed": "[CH2]c1ccc(-c2cc(C=O)[nH]n2)cc1 + [H]", "bond_dissociation_enthalpy_kcal_per_mol": 88.6}
{"bond": "C-H", "radicals_formed": "Cc1ccc(-c2cc([C]=O)[nH]n2)cc1 + [H]", "bond_dissociation_enthalpy_kcal_per_mol": 92.2}
{"bond": "N-H", "radicals_formed": "Cc1ccc(C2=N[N]C(C=O)=C2)cc1 + [H]", "bond_dissociation_enthalpy_kcal_per_mol": 101.5}
{"bond": "C-C", "radicals_formed": "[CH3] + O=Cc1cc(-c2cc[c]cc2)n[nH]1", "bond_dissociation_enthalpy_kcal_per_mol": 103.6}
{"bond": "C-C", "radicals_formed": "Cc1ccc(-c2c[c][nH]n2)cc1 + [CH]=O", "bond_dissociation_enthalpy_kcal_per_mol": 106.5}
{"bond": "C-H", "radicals_formed": "Cc1c[c]c(-c2cc(C=O)[nH]n2)cc1 + [H]", "bond_dissociation_enthalpy_kcal_per_mol": 112.2}
{"bond": "C-H", "radicals_formed": "Cc1[c]cc(-c2cc(C=O)[nH]n2)cc1 + [H]", "bond_dissociation_enthalpy_kcal_per_mol": 112.7}
{"bond": "C-H", "radicals_formed": "Cc1ccc(-c2[c]c(C=O)[nH]n2)cc1 + [H]", "bond_dissociation_enthalpy_kcal_per_mol": 120.3}
{"bond": "C-C", "radicals_formed": "Cc1cc[c]cc1 + O=Cc1c[c]n[nH]1", "bond_dissociation_enthalpy_kcal_per_mol": 125.3}